Bond lengths and angles of CS[C@@H]1CCC[C@@H]2CCC[C@@H](Nc3ccc(C(F)F)cc3)[C@H]21 (calculated, gas phase, atoms numbered as in the SMILES, hydrogens last)

{"bond": "C1-S2", "length_angstrom": 1.801}
{"bond": "S2-C3", "length_angstrom": 1.821}
{"bond": "C3-C4", "length_angstrom": 1.527}
{"bond": "C4-C5", "length_angstrom": 1.523}
{"bond": "C5-C6", "length_angstrom": 1.521}
{"bond": "C6-C7", "length_angstrom": 1.524}
{"bond": "C7-C8", "length_angstrom": 1.527}
{"bond": "C8-C9", "length_angstrom": 1.524}
{"bond": "C9-C10", "length_angstrom": 1.524}
{"bond": "C10-C11", "length_angstrom": 1.527}
{"bond": "C11-N12", "length_angstrom": 1.461}
{"bond": "N12-C13", "length_angstrom": 1.387}
{"bond": "C13:C14", "length_angstrom": 1.399}
{"bond": "C14:C15", "length_angstrom": 1.388}
{"bond": "C15:C16", "length_angstrom": 1.390}
{"bond": "C16-C17", "length_angstrom": 1.488}
{"bond": "C17-F18", "length_angstrom": 1.362}
{"bond": "C17-F19", "length_angstrom": 1.368}
{"bond": "C16:C20", "length_angstrom": 1.394}
{"bond": "C20:C21", "length_angstrom": 1.383}
{"bond": "C11-C22", "length_angstrom": 1.544}
{"bond": "C22-C3", "length_angstrom": 1.533}
{"bond": "C22-C7", "length_angstrom": 1.538}
{"bond": "C21:C13", "length_angstrom": 1.405}

{"angle": "C1-S2-C3", "value_degrees": 99.4}
{"angle": "S2-C3-C4", "value_degrees": 110.2}
{"angle": "S2-C3-C22", "value_degrees": 110.1}
{"angle": "C4-C3-C22", "value_degrees": 111.9}
{"angle": "C3-C4-C5", "value_degrees": 111.9}
{"angle": "C4-C5-C6", "value_degrees": 110.0}
{"angle": "C5-C6-C7", "value_degrees": 111.3}
{"angle": "C6-C7-C8", "value_degrees": 111.5}
{"angle": "C6-C7-C22", "value_degrees": 111.8}
{"angle": "C8-C7-C22", "value_degrees": 110.5}
{"angle": "C7-C8-C9", "value_degrees": 112.2}
{"angle": "C8-C9-C10", "value_degrees": 110.6}
{"angle": "C9-C10-C11", "value_degrees": 111.8}
{"angle": "C10-C11-N12", "value_degrees": 110.4}